Calculated bond dissociation enthalpies (gas phase, 298.15 K, ±0.5 kcal/mol)

**C#CC1CCC(C)NC1**

bond: radicals formed | bond dissociation enthalpy (kcal/mol)
C-C: C#CC1CC[CH]NC1 + [CH3] (methyl radical) | 84.1
C-H: C#C[C]1CCC(C)NC1 + [H] (hydrogen atom) | 88.6
C-H: C#CC1CC[C](C)NC1 + [H] (hydrogen atom) | 91.5
C-H: C#CC1[CH]NC(C)CC1 + [H] (hydrogen atom) | 93.0
N-H: C#CC1CCC(C)[N]C1 + [H] (hydrogen atom) | 95.9
C-H: C#CC1[CH]CC(C)NC1 + [H] (hydrogen atom) | 100.1
C-H: C#CC1C[CH]C(C)NC1 + [H] (hydrogen atom) | 100.6
C-H: C#CC1CCC([CH2])NC1 + [H] (hydrogen atom) | 102.2
C-C: [C]#C + CC1CC[CH]CN1 | 126.0
C-H: [C]#CC1CCC(C)NC1 + [H] (hydrogen atom) | 133.0

**NCn1cccc1**

C-N: [CH2]N + C1=C[N]C=C1 | 76.0
C-N: [NH2] (amino radical) + [CH2]n1cccc1 | 81.8
C-H: N[CH]n1cccc1 + [H] (hydrogen atom) | 92.6
N-H: [NH]Cn1cccc1 + [H] (hydrogen atom) | 102.2
C-H: NCn1c[c]cc1 + [H] (hydrogen atom) | 119.1
C-H: NCn1[c]ccc1 + [H] (hydrogen atom) | 119.5

**O=Cc1cc(F)co1**

C-H: O=[C]c1cc(F)co1 + [H] (hydrogen atom) | 91.8
C-C: [CH]=O (formyl radical) + Fc1c[c]oc1 | 105.8
C-H: O=Cc1cc(F)[c]o1 + [H] (hydrogen atom) | 121.7
C-H: O=Cc1[c]c(F)co1 + [H] (hydrogen atom) | 122.8
C-F: O=Cc1c[c]co1 + [F] (fluorine atom) | 126.9